Distorted molecules, calculated positions (Å) and forces (meV/Å, ±9). Atoms in the order of the SMILES, hydrogens last

CC(=O)C(=O)CCC(=O)C(C)=O

Energy above the relaxed shape: 275 meV

22
positions, forces
C -0.231 -0.625 3.741 -13 -29 -15
C -0.735 0.406 2.780 -34 57 9
O -1.087 1.520 3.096 -1 -18 -4
C -0.808 -0.008 1.304 51 -131 -96
O -0.596 -1.160 0.997 4 28 6
C -1.173 1.067 0.318 383 900 686
C -0.963 0.676 -1.090 -2372 -3922 -1031
C 0.418 0.299 -1.444 597 621 86
O 1.347 0.589 -0.724 460 -211 100
C 0.691 -0.375 -2.796 -235 -102 27
C 2.105 -0.785 -3.065 15 38 16
O -0.228 -0.534 -3.568 59 35 3
H -0.837 -1.527 3.670 0 13 0
H 0.784 -0.911 3.466 17 -3 -3
H -0.252 -0.223 4.748 -3 6 2
H -2.200 1.373 0.525 8 -8 -89
H -0.554 1.940 0.523 -47 85 358
H -1.384 1.330 -1.821 -133 762 -411
H -1.599 -0.317 -1.299 1250 1889 345
H 2.423 -1.505 -2.313 3 -3 10
H 2.764 0.077 -2.970 0 -15 -6
H 2.173 -1.217 -4.058 -10 8 6

C=C(C)CBOC(C)=O

Energy above the relaxed shape: 3393 meV

20
positions, forces
C -1.570 1.632 1.630 4480 -3060 3109
C -0.316 1.412 1.159 -968 -1099 1401
C 0.747 0.638 1.956 967 207 -3302
C 0.044 1.823 -0.195 5801 -2884 1535
B 0.195 0.733 -1.279 2524 -2473 -2535
O 0.055 -0.612 -1.020 189 540 2328
C 0.057 -1.721 -1.968 303 3606 7727
C 0.187 -2.893 -1.145 -2688 -6172 -2516
O -0.300 -1.346 -2.962 -1744 -630 -8303
H -2.231 2.135 1.088 -2911 1934 -1842
H -1.728 1.181 2.637 -599 767 -917
H 0.546 0.312 2.889 -1832 -1058 3011
H 1.604 1.229 2.168 834 1202 -273
H 1.228 -0.244 1.458 -911 686 -211
H 1.090 2.342 -0.141 -1369 -934 -290
H -0.493 2.517 -0.581 -3996 4770 -2195
H 0.801 0.798 -2.463 -1281 929 1746
H -0.008 -3.793 -2.061 945 2031 2712
H 1.126 -3.098 -0.661 153 323 120
H -0.747 -3.152 -0.460 2103 1316 -1301

CC(=O)O/N=C\P(C)C

Energy above the relaxed shape: 405 meV

19
positions, forces
C 1.305 2.410 -2.201 -296 -1325 1566
C 0.300 2.422 -0.992 2764 -457 -3287
O -0.089 3.437 -0.551 -1230 1505 1438
O -0.058 1.242 -0.491 -779 -874 708
N 0.496 0.100 -1.149 86 224 306
C 0.019 -0.950 -0.594 346 -31 -566
P -1.306 -1.112 0.618 -611 211 -542
C -0.665 -0.177 2.024 2112 -2664 1712
C -0.955 -2.827 1.089 95 -1049 549
H 2.250 1.908 -1.872 -797 477 -425
H 0.882 1.845 -3.023 73 -126 -66
H 1.462 3.422 -2.486 173 687 -80
H 0.434 -1.846 -1.053 -151 -14 49
H -0.669 0.858 1.864 -281 1305 -28
H 0.420 -0.520 2.252 -1511 705 -491
H -1.205 -0.527 2.934 -8 655 -634
H -1.605 -3.113 1.939 82 101 -611
H 0.068 -2.977 1.467 -152 87 -318
H -1.142 -3.521 0.234 84 580 722